Calculated reaction enthalpies from bond strengths (isolated molecules, 298.15 K, bond dissociation enthalpies in kcal/mol, machine-learned potential, ±0.5 kcal/mol):

CN1CCC(Br)CC1 + hydrogen bromide (Br) → BrC1CCN(Br)CC1 + methane (C): ΔH 14.9 kcal/mol
  broken: N-C in CN1CCC(Br)CC1 81.0, Br-H in hydrogen bromide (Br) 87.2
  formed: N-Br in BrC1CCN(Br)CC1 48.6, C-H in methane (C) 104.7